**Calculated conformers (isolated molecules, atoms numbered as in the SMILES, hydrogens last, machine-learned potential, ±0.4 kJ/mol)**

C=C[C@H](F)OC/C=C\C=O

conformer	shape	ΔE (kJ/mol)
1	C1-C2-C3-F4 -115°; C2-C3-O5-C6 -172°; C3-O5-C6-C7 177°; O5-C6-C7-C8 -174°; C7-C8-C9-O10 -3°	0.0
2	C1-C2-C3-F4 134°; C2-C3-O5-C6 -169°; C3-O5-C6-C7 -179°; O5-C6-C7-C8 -176°; C7-C8-C9-O10 -1°	1.5
3	C1-C2-C3-F4 -113°; C2-C3-O5-C6 -176°; C3-O5-C6-C7 73°; O5-C6-C7-C8 -120°; C7-C8-C9-O10 -177°	2.8
4	C1-C2-C3-F4 -121°; C2-C3-O5-C6 -170°; C3-O5-C6-C7 77°; O5-C6-C7-C8 19°; C7-C8-C9-O10 -173°	5.8

19
C=C[C@H](F)OC/C=C\C=O conformer 1, 0.0 kJ/mol
C 2.050 -0.725 -3.212
C 1.480 0.256 -2.519
C 0.268 0.036 -1.685
F -0.792 0.763 -2.223
O 0.513 0.480 -0.407
C -0.528 0.148 0.510
C -0.087 0.624 1.852
C -0.724 0.411 3.012
C -1.977 -0.349 3.110
O -2.571 -0.804 2.152
H 2.927 -0.552 -3.817
H 1.649 -1.729 -3.190
H 1.863 1.268 -2.529
H -0.056 -1.009 -1.691
H -0.704 -0.931 0.511
H -1.465 0.625 0.215
H 0.836 1.190 1.850
H -0.311 0.801 3.932
H -2.371 -0.500 4.128

19
C=C[C@H](F)OC/C=C\C=O conformer 2, 1.5 kJ/mol
C 2.195 -0.340 -2.635
C 1.159 0.480 -2.778
C 0.119 0.695 -1.729
F -0.110 2.066 -1.617
O 0.530 0.194 -0.522
C -0.513 0.150 0.449
C 0.092 -0.377 1.706
C -0.566 -0.653 2.841
C -2.016 -0.471 2.991
O -2.738 -0.037 2.115
H 2.914 -0.465 -3.431
H 2.344 -0.894 -1.721
H 1.001 1.039 -3.690
H -0.850 0.272 -2.020
H -1.329 -0.489 0.103
H -0.930 1.147 0.609
H 1.162 -0.533 1.664
H -0.025 -1.030 3.698
H -2.440 -0.755 3.968

19
C=C[C@H](F)OC/C=C\C=O conformer 3, 2.8 kJ/mol
C 1.509 1.517 -2.574
C 1.947 0.944 -1.457
C 1.029 0.563 -0.352
F 1.290 1.361 0.762
O 1.262 -0.754 -0.015
C 0.365 -1.258 0.977
C -1.001 -1.469 0.399
C -2.142 -0.886 0.795
C -2.258 0.107 1.875
O -3.328 0.558 2.223
H 0.458 1.726 -2.722
H 2.187 1.792 -3.368
H 2.994 0.728 -1.293
H -0.020 0.743 -0.602
H 0.787 -2.216 1.274
H 0.366 -0.602 1.844
H -1.037 -2.166 -0.430
H -3.077 -1.133 0.308
H -1.329 0.448 2.357

19
C=C[C@H](F)OC/C=C\C=O conformer 4, 5.8 kJ/mol
C -0.661 2.266 -1.475
C -1.291 1.097 -1.418
C -0.559 -0.181 -1.212
F -0.802 -1.034 -2.283
O -1.023 -0.780 -0.055
C -0.234 -1.884 0.362
C 1.055 -1.528 1.043
C 1.438 -0.377 1.616
C 0.647 0.860 1.763
O 1.152 1.878 2.191
H 0.415 2.329 -1.378
H -1.201 3.191 -1.610
H -2.366 1.014 -1.503
H 0.524 -0.036 -1.183
H -0.860 -2.457 1.047
H -0.021 -2.530 -0.492
H 1.767 -2.347 1.061
H 2.433 -0.309 2.038
H -0.413 0.828 1.488

CC(=O)N[C@H]1CCCCN1C(N)=O

conformer	shape	ΔE (kJ/mol)
1	C1-C2-N4-C5 176°; C2-N4-C5-C6 155°; C9-N10-C11-N12 -175°; N10-C11-N12-H27 -31°; hydrogen bond N12-H···O3 1.93 Å	0.0
2	C1-C2-N4-C5 179°; C2-N4-C5-C6 151°; C9-N10-C11-N12 -175°; N10-C11-N12-H27 -31°; hydrogen bond N12-H···O3 1.90 Å	5.5
3	C1-C2-N4-C5 -172°; C2-N4-C5-C6 -66°; C9-N10-C11-N12 1°; N10-C11-N12-H27 168°	14.8
4	C1-C2-N4-C5 -173°; C2-N4-C5-C6 79°; C9-N10-C11-N12 -175°; N10-C11-N12-H27 -30°	17.1
5	C1-C2-N4-C5 -169°; C2-N4-C5-C6 -71°; C9-N10-C11-N12 -3°; N10-C11-N12-H27 167°	17.1

N#Cc1ccc(CCO[N+](=O)[O-])cc1

conformer	shape	ΔE (kJ/mol)
1	C5-C6-C7-C8 -85°; C6-C7-C8-O9 -179°; C7-C8-O9-N10 -79°; C8-O9-N10-O11 -4°	0.0
2	C5-C6-C7-C8 89°; C6-C7-C8-O9 67°; C7-C8-O9-N10 -177°; C8-O9-N10-O11 -180°	0.5
3	C5-C6-C7-C8 -89°; C6-C7-C8-O9 180°; C7-C8-O9-N10 179°; C8-O9-N10-O11 0°	1.2
4	C5-C6-C7-C8 -89°; C6-C7-C8-O9 64°; C7-C8-O9-N10 -96°; C8-O9-N10-O11 -10°	2.0
5	C5-C6-C7-C8 -14°; C6-C7-C8-O9 -65°; C7-C8-O9-N10 -180°; C8-O9-N10-O11 -1°	6.5

CC(C)(CN)C(F)(F)[C@H]1COC[C@H]1S(C)(=O)=O

conformer	shape	ΔE (kJ/mol)
1	C1-C2-C4-N5 -166°; C2-C4-N5-H26 72°; C1-C2-C6-F7 -53°; C2-C6-C9-C10 162°; C12-C13-S14-C15 65°	0.0
2	C1-C2-C4-N5 -163°; C2-C4-N5-H26 159°; C1-C2-C6-F7 71°; C2-C6-C9-C10 160°; C12-C13-S14-C15 66°; hydrogen bond N5-H···O17 2.14 Å	5.5
3	C1-C2-C4-N5 -56°; C2-C4-N5-H26 84°; C1-C2-C6-F7 -64°; C2-C6-C9-C10 159°; C12-C13-S14-C15 65°	8.0
4	C1-C2-C4-N5 66°; C2-C4-N5-H26 85°; C1-C2-C6-F7 69°; C2-C6-C9-C10 77°; C12-C13-S14-C15 -173°	8.8
5	C1-C2-C4-N5 -67°; C2-C4-N5-H26 -77°; C1-C2-C6-F7 43°; C2-C6-C9-C10 159°; C12-C13-S14-C15 65°	9.5

CN(C)c1ccc(OS(=O)(=O)O)o1

conformer	shape	ΔE (kJ/mol)
1	C1-N2-C4-C5 6°; C6-C7-O8-S9 -116°; C7-O8-S9-O10 34°; O8-S9-O12-H22 68°	0.0
2	C1-N2-C4-C5 -138°; C6-C7-O8-S9 79°; C7-O8-S9-O10 177°; O8-S9-O12-H22 77°	0.1
3	C1-N2-C4-C5 -7°; C6-C7-O8-S9 -77°; C7-O8-S9-O10 -171°; O8-S9-O12-H22 96°	1.1
4	C1-N2-C4-C5 6°; C6-C7-O8-S9 -78°; C7-O8-S9-O10 -56°; O8-S9-O12-H22 81°	3.5

CC(=O)[C@@H]1CCC[C@H](C)CCC1

conformer	shape	ΔE (kJ/mol)
1	C1-C2-C4-C5 -78°	0.0
2	C1-C2-C4-C5 -158°	0.1
3	C1-C2-C4-C5 57°	2.7
4	C1-C2-C4-C5 176°	3.6
5	C1-C2-C4-C5 -83°	7.2